Enthalpies of homolysis, computed (isolated molecules, 298.15 K, some bonds left out, ±0.02 eV):

NCC#CCF:

{"bond": "C-C", "radicals_formed": "[C]#CCN + [CH2]F", "enthalpy_of_homolysis_ev": 5.311}
{"bond": "C-C", "radicals_formed": "[CH2]N + [C]#CCF", "enthalpy_of_homolysis_ev": 5.094}
{"bond": "N-H", "radicals_formed": "[NH]CC#CCF + [H] (hydrogen atom)", "enthalpy_of_homolysis_ev": 4.392}
{"bond": "C-F", "radicals_formed": "[CH2]C#CCN + [F] (fluorine atom)", "enthalpy_of_homolysis_ev": 4.237}
{"bond": "C-H", "radicals_formed": "NCC#C[CH]F + [H] (hydrogen atom)", "enthalpy_of_homolysis_ev": 3.835}
{"bond": "C-H", "radicals_formed": "N[CH]C#CCF + [H] (hydrogen atom)", "enthalpy_of_homolysis_ev": 3.493}
{"bond": "C-N", "radicals_formed": "[NH2] (amino radical) + [CH2]C#CCF", "enthalpy_of_homolysis_ev": 3.196}

CN(C)N1CCOC(C(N)=O)C1:

{"bond": "N-H", "radicals_formed": "CN(C)N1CCOC(C([NH])=O)C1 + [H] (hydrogen atom)", "enthalpy_of_homolysis_ev": 5.048}
{"bond": "C-N", "radicals_formed": "CN(C)N1CCOC([C]=O)C1 + [NH2] (amino radical)", "enthalpy_of_homolysis_ev": 4.444}
{"bond": "C-H", "radicals_formed": "CN(C)N1C[CH]OC(C(N)=O)C1 + [H] (hydrogen atom)", "enthalpy_of_homolysis_ev": 4.279}
{"bond": "C-H", "radicals_formed": "CN(C)N1[CH]C(C(N)=O)OCC1 + [H] (hydrogen atom)", "enthalpy_of_homolysis_ev": 4.041}
{"bond": "C-H", "radicals_formed": "[CH2]N(C)N1CCOC(C(N)=O)C1 + [H] (hydrogen atom)", "enthalpy_of_homolysis_ev": 4.037}
{"bond": "C-H", "radicals_formed": "CN(C)N1[CH]COC(C(N)=O)C1 + [H] (hydrogen atom)", "enthalpy_of_homolysis_ev": 4.036}
{"bond": "C-C", "radicals_formed": "CN(C)N1C[CH]OCC1 + N[C]=O", "enthalpy_of_homolysis_ev": 3.808}
{"bond": "C-N", "radicals_formed": "[CH3] (methyl radical) + C[N]N1CCOC(C(N)=O)C1", "enthalpy_of_homolysis_ev": 2.830}
{"bond": "N-N", "radicals_formed": "C[N]C + NC(=O)C1C[N]CCO1", "enthalpy_of_homolysis_ev": 2.533}

CS(=O)(=O)c1ccc2ncccc2c1:

{"bond": "C-H", "radicals_formed": "CS(=O)(=O)c1c[c]c2ncccc2c1 + [H] (hydrogen atom)", "enthalpy_of_homolysis_ev": 5.003}
{"bond": "C-H", "radicals_formed": "CS(=O)(=O)c1[c]c2cccnc2cc1 + [H] (hydrogen atom)", "enthalpy_of_homolysis_ev": 4.975}
{"bond": "C-H", "radicals_formed": "CS(=O)(=O)c1[c]cc2ncccc2c1 + [H] (hydrogen atom)", "enthalpy_of_homolysis_ev": 4.955}
{"bond": "C-H", "radicals_formed": "CS(=O)(=O)c1ccc2nc[c]cc2c1 + [H] (hydrogen atom)", "enthalpy_of_homolysis_ev": 4.931}
{"bond": "C-H", "radicals_formed": "CS(=O)(=O)c1ccc2ncc[c]c2c1 + [H] (hydrogen atom)", "enthalpy_of_homolysis_ev": 4.898}
{"bond": "C-H", "radicals_formed": "CS(=O)(=O)c1ccc2n[c]ccc2c1 + [H] (hydrogen atom)", "enthalpy_of_homolysis_ev": 4.617}
{"bond": "C-H", "radicals_formed": "[CH2]S(=O)(=O)c1ccc2ncccc2c1 + [H] (hydrogen atom)", "enthalpy_of_homolysis_ev": 4.523}
{"bond": "C-S", "radicals_formed": "C[S](=O)=O + [c]1ccc2ncccc2c1", "enthalpy_of_homolysis_ev": 3.606}
{"bond": "C-S", "radicals_formed": "[CH3] (methyl radical) + O=[S](=O)c1ccc2ncccc2c1", "enthalpy_of_homolysis_ev": 3.120}

COc1cscc1C(C)C:

{"bond": "C-H", "radicals_formed": "COc1[c]scc1C(C)C + [H] (hydrogen atom)", "enthalpy_of_homolysis_ev": 5.124}
{"bond": "C-H", "radicals_formed": "COc1cs[c]c1C(C)C + [H] (hydrogen atom)", "enthalpy_of_homolysis_ev": 5.082}
{"bond": "C-C", "radicals_formed": "COc1[c]csc1 + C[CH]C (isopropyl radical)", "enthalpy_of_homolysis_ev": 4.586}
{"bond": "C-O", "radicals_formed": "C[O] (methoxy radical) + CC(C)c1[c]csc1", "enthalpy_of_homolysis_ev": 4.464}
{"bond": "C-H", "radicals_formed": "[CH2]C(C)c1cscc1OC + [H] (hydrogen atom)", "enthalpy_of_homolysis_ev": 4.416}
{"bond": "C-H", "radicals_formed": "[CH2]Oc1cscc1C(C)C + [H] (hydrogen atom)", "enthalpy_of_homolysis_ev": 4.251}
{"bond": "C-H", "radicals_formed": "COc1cscc1[C](C)C + [H] (hydrogen atom)", "enthalpy_of_homolysis_ev": 3.843}
{"bond": "C-C", "radicals_formed": "C[CH]c1cscc1OC + [CH3] (methyl radical)", "enthalpy_of_homolysis_ev": 3.328}
{"bond": "C-O", "radicals_formed": "[CH3] (methyl radical) + CC(C)c1cscc1[O]", "enthalpy_of_homolysis_ev": 2.593}

COOCC(=O)NCC(N)=O:

{"bond": "N-H", "radicals_formed": "COOCC(=O)NCC([NH])=O + [H] (hydrogen atom)", "enthalpy_of_homolysis_ev": 4.957}
{"bond": "N-H", "radicals_formed": "COOCC(=O)[N]CC(N)=O + [H] (hydrogen atom)", "enthalpy_of_homolysis_ev": 4.860}
{"bond": "C-N", "radicals_formed": "COOCC(=O)NC[C]=O + [NH2] (amino radical)", "enthalpy_of_homolysis_ev": 4.404}
{"bond": "C-N", "radicals_formed": "COOC[C]=O + [NH]CC(N)=O", "enthalpy_of_homolysis_ev": 4.272}
{"bond": "C-N", "radicals_formed": "COOCC([NH])=O + [CH2]C(N)=O", "enthalpy_of_homolysis_ev": 4.241}
{"bond": "C-H", "radicals_formed": "COOCC(=O)N[CH]C(N)=O + [H] (hydrogen atom)", "enthalpy_of_homolysis_ev": 3.809}
{"bond": "C-C", "radicals_formed": "[CH2]NC(=O)COOC + N[C]=O", "enthalpy_of_homolysis_ev": 3.566}
{"bond": "C-O", "radicals_formed": "[CH3] (methyl radical) + NC(=O)CNC(=O)CO[O]", "enthalpy_of_homolysis_ev": 3.048}
{"bond": "C-O", "radicals_formed": "CO[O] + [CH2]C(=O)NCC(N)=O", "enthalpy_of_homolysis_ev": 2.850}
{"bond": "O-O", "radicals_formed": "C[O] (methoxy radical) + NC(=O)CNC(=O)C[O]", "enthalpy_of_homolysis_ev": 1.680}

COC(=O)c1ccc2ccc(N(C)C)cc2n1:

{"bond": "C-H", "radicals_formed": "COC(=O)c1[c]cc2ccc(N(C)C)cc2n1 + [H] (hydrogen atom)", "enthalpy_of_homolysis_ev": 4.991}
{"bond": "C-H", "radicals_formed": "COC(=O)c1ccc2ccc(N(C)C)[c]c2n1 + [H] (hydrogen atom)", "enthalpy_of_homolysis_ev": 4.954}
{"bond": "C-H", "radicals_formed": "COC(=O)c1ccc2[c]cc(N(C)C)cc2n1 + [H] (hydrogen atom)", "enthalpy_of_homolysis_ev": 4.885}
{"bond": "C-H", "radicals_formed": "COC(=O)c1c[c]c2ccc(N(C)C)cc2n1 + [H] (hydrogen atom)", "enthalpy_of_homolysis_ev": 4.873}
{"bond": "C-H", "radicals_formed": "COC(=O)c1ccc2c[c]c(N(C)C)cc2n1 + [H] (hydrogen atom)", "enthalpy_of_homolysis_ev": 4.810}
{"bond": "C-O", "radicals_formed": "C[O] (methoxy radical) + CN(C)c1ccc2ccc([C]=O)nc2c1", "enthalpy_of_homolysis_ev": 4.331}
{"bond": "C-C", "radicals_formed": "CO[C]=O + CN(C)c1ccc2cc[c]nc2c1", "enthalpy_of_homolysis_ev": 4.290}
{"bond": "C-H", "radicals_formed": "[CH2]OC(=O)c1ccc2ccc(N(C)C)cc2n1 + [H] (hydrogen atom)", "enthalpy_of_homolysis_ev": 4.288}
{"bond": "C-N", "radicals_formed": "COC(=O)c1ccc2cc[c]cc2n1 + C[N]C", "enthalpy_of_homolysis_ev": 4.156}
{"bond": "C-H", "radicals_formed": "[CH2]N(C)c1ccc2ccc(C(=O)OC)nc2c1 + [H] (hydrogen atom)", "enthalpy_of_homolysis_ev": 3.905}
{"bond": "C-O", "radicals_formed": "[CH3] (methyl radical) + CN(C)c1ccc2ccc(C([O])=O)nc2c1", "enthalpy_of_homolysis_ev": 3.761}
{"bond": "C-N", "radicals_formed": "C[N]c1ccc2ccc(C(=O)OC)nc2c1 + [CH3] (methyl radical)", "enthalpy_of_homolysis_ev": 3.038}

CN(CCCc1cc(CCO)cc(N)c1O)c1cccs1:

{"bond": "C-H", "radicals_formed": "CN(CCCc1cc(CCO)cc(N)c1O)c1cc[c]s1 + [H] (hydrogen atom)", "enthalpy_of_homolysis_ev": 5.049}
{"bond": "C-H", "radicals_formed": "CN(CCCc1cc(CCO)cc(N)c1O)c1[c]ccs1 + [H] (hydrogen atom)", "enthalpy_of_homolysis_ev": 5.013}
{"bond": "C-H", "radicals_formed": "CN(CCCc1cc(CCO)cc(N)c1O)c1c[c]cs1 + [H] (hydrogen atom)", "enthalpy_of_homolysis_ev": 5.011}
{"bond": "C-H", "radicals_formed": "CN(CCCc1[c]c(CCO)cc(N)c1O)c1cccs1 + [H] (hydrogen atom)", "enthalpy_of_homolysis_ev": 4.900}
{"bond": "C-O", "radicals_formed": "CN(CCCc1[c]c(N)cc(CCO)c1)c1cccs1 + [OH] (hydroxyl radical)", "enthalpy_of_homolysis_ev": 4.900}
{"bond": "C-H", "radicals_formed": "CN(CCCc1cc(CCO)[c]c(N)c1O)c1cccs1 + [H] (hydrogen atom)", "enthalpy_of_homolysis_ev": 4.780}
{"bond": "C-C", "radicals_formed": "[CH2]CCN(C)c1cccs1 + Nc1cc(CCO)c[c]c1O", "enthalpy_of_homolysis_ev": 4.600}
{"bond": "O-H", "radicals_formed": "CN(CCCc1cc(CC[O])cc(N)c1O)c1cccs1 + [H] (hydrogen atom)", "enthalpy_of_homolysis_ev": 4.575}
{"bond": "C-N", "radicals_formed": "CN(CCCc1cc(CCO)c[c]c1O)c1cccs1 + [NH2] (amino radical)", "enthalpy_of_homolysis_ev": 4.553}
{"bond": "C-C", "radicals_formed": "CN(CCCc1c[c]cc(N)c1O)c1cccs1 + [CH2]CO", "enthalpy_of_homolysis_ev": 4.418}
{"bond": "C-H", "radicals_formed": "CN(C[CH]Cc1cc(CCO)cc(N)c1O)c1cccs1 + [H] (hydrogen atom)", "enthalpy_of_homolysis_ev": 4.235}
{"bond": "C-N", "radicals_formed": "C[N]CCCc1cc(CCO)cc(N)c1O + [c]1cccs1", "enthalpy_of_homolysis_ev": 4.115}
{"bond": "C-H", "radicals_formed": "CN(CCCc1cc(C[CH]O)cc(N)c1O)c1cccs1 + [H] (hydrogen atom)", "enthalpy_of_homolysis_ev": 4.105}
{"bond": "C-O", "radicals_formed": "[CH2]Cc1cc(N)c(O)c(CCCN(C)c2cccs2)c1 + [OH] (hydroxyl radical)", "enthalpy_of_homolysis_ev": 4.080}
{"bond": "C-H", "radicals_formed": "CN(CC[CH]c1cc(CCO)cc(N)c1O)c1cccs1 + [H] (hydrogen atom)", "enthalpy_of_homolysis_ev": 4.043}
{"bond": "C-H", "radicals_formed": "[CH2]N(CCCc1cc(CCO)cc(N)c1O)c1cccs1 + [H] (hydrogen atom)", "enthalpy_of_homolysis_ev": 4.001}
{"bond": "C-H", "radicals_formed": "CN([CH]CCc1cc(CCO)cc(N)c1O)c1cccs1 + [H] (hydrogen atom)", "enthalpy_of_homolysis_ev": 3.892}
{"bond": "C-H", "radicals_formed": "CN(CCCc1cc([CH]CO)cc(N)c1O)c1cccs1 + [H] (hydrogen atom)", "enthalpy_of_homolysis_ev": 3.832}
{"bond": "N-H", "radicals_formed": "CN(CCCc1cc(CCO)cc([NH])c1O)c1cccs1 + [H] (hydrogen atom)", "enthalpy_of_homolysis_ev": 3.706}
{"bond": "C-C", "radicals_formed": "[CH2]N(C)c1cccs1 + [CH2]Cc1cc(CCO)cc(N)c1O", "enthalpy_of_homolysis_ev": 3.616}
{"bond": "C-C", "radicals_formed": "[CH2]CN(C)c1cccs1 + [CH2]c1cc(CCO)cc(N)c1O", "enthalpy_of_homolysis_ev": 3.501}
{"bond": "O-H", "radicals_formed": "CN(CCCc1cc(CCO)cc(N)c1[O])c1cccs1 + [H] (hydrogen atom)", "enthalpy_of_homolysis_ev": 3.228}
{"bond": "C-C", "radicals_formed": "[CH2]c1cc(N)c(O)c(CCCN(C)c2cccs2)c1 + [CH2]O", "enthalpy_of_homolysis_ev": 3.216}
{"bond": "C-N", "radicals_formed": "C[N]c1cccs1 + [CH2]CCc1cc(CCO)cc(N)c1O", "enthalpy_of_homolysis_ev": 2.845}
{"bond": "C-N", "radicals_formed": "[CH3] (methyl radical) + Nc1cc(CCO)cc(CCC[N]c2cccs2)c1O", "enthalpy_of_homolysis_ev": 2.588}

COC(=O)CNCC(C)(C)C:

{"bond": "C-H", "radicals_formed": "[CH2]C(C)(C)CNCC(=O)OC + [H] (hydrogen atom)", "enthalpy_of_homolysis_ev": 4.409}
{"bond": "C-O", "radicals_formed": "C[O] (methoxy radical) + CC(C)(C)CNC[C]=O", "enthalpy_of_homolysis_ev": 4.317}
{"bond": "C-H", "radicals_formed": "[CH2]OC(=O)CNCC(C)(C)C + [H] (hydrogen atom)", "enthalpy_of_homolysis_ev": 4.314}
{"bond": "N-H", "radicals_formed": "COC(=O)C[N]CC(C)(C)C + [H] (hydrogen atom)", "enthalpy_of_homolysis_ev": 4.180}
{"bond": "C-H", "radicals_formed": "COC(=O)CN[CH]C(C)(C)C + [H] (hydrogen atom)", "enthalpy_of_homolysis_ev": 4.023}
{"bond": "C-C", "radicals_formed": "COC(=O)CNC[C](C)C + [CH3] (methyl radical)", "enthalpy_of_homolysis_ev": 3.802}
{"bond": "C-C", "radicals_formed": "CO[C]=O + [CH2]NCC(C)(C)C", "enthalpy_of_homolysis_ev": 3.738}
{"bond": "C-N", "radicals_formed": "COC(=O)C[NH] + [CH2]C(C)(C)C", "enthalpy_of_homolysis_ev": 3.630}
{"bond": "C-C", "radicals_formed": "[CH2]NCC(=O)OC + C[C](C)C (tert-butyl radical)", "enthalpy_of_homolysis_ev": 3.462}
{"bond": "C-H", "radicals_formed": "COC(=O)[CH]NCC(C)(C)C + [H] (hydrogen atom)", "enthalpy_of_homolysis_ev": 3.410}
{"bond": "C-N", "radicals_formed": "[CH2]C(=O)OC + CC(C)(C)C[NH]", "enthalpy_of_homolysis_ev": 3.394}